# Reaction energies, computed (isolated molecules, 298.15 K, machine-learned potential, ±4 kJ/mol)

reaction	type	heat of reaction (kJ/mol)	Gibbs energy of reaction (kJ/mol)	log10 K
N#Cc1cccc(C(=O)OCCN)c1 + ClCl → N#Cc1cccc(C(=O)OC(Cl)CN)c1 + Cl	chlorination of a saturated carbon	-127	-123	21.5
N#Cc1cccc(C(=O)OCCN)c1 + O[N+](=O)[O-] → N#Cc1cccc(C(=O)OCCN)c1[N+](=O)[O-] + O	nitration of the aromatic ring with nitric acid	-81	-72	12.6
N#Cc1cccc(C(=O)OCCN)c1 + ClCl → N#Cc1ccc(Cl)c(C(=O)OCCN)c1 + Cl	chlorination of the aromatic ring	-99	-96	16.8
N#Cc1cccc(C(=O)OCCN)c1 + ClCl → N#Cc1cc(Cl)cc(C(=O)OCCN)c1 + Cl	chlorination of the aromatic ring	-115	-112	19.6
N#Cc1cccc(C(=O)OCCN)c1 + O → N#Cc1cccc(C(=O)O)c1 + NCCO	hydrolysis of the C(=O)-O bond	14	8	-1.5
N#Cc1cccc(C(=O)OCCN)c1 + O[N+](=O)[O-] → N#Cc1cc(C(=O)OCCN)ccc1[N+](=O)[O-] + O	nitration of the aromatic ring with nitric acid	-94	-87	15.3
N#Cc1cccc(C(=O)OCCN)c1 + C → C#N + Cc1cccc(C(=O)OCCN)c1	exchange of groups with methane	34	29	-5.1
N#Cc1cccc(C(=O)OCCN)c1 + O → NCCOC(=O)c1cccc(C(N)=O)c1	addition of water to the C≡N bond	-77	-29	5.0
N#Cc1cccc(C(=O)OCCO)c1 + ClCl → N#Cc1cccc(C(=O)OCC(O)Cl)c1 + Cl	chlorination of a saturated carbon	-137	-132	23.1
N#Cc1cccc(C(=O)OCCO)c1 → N#Cc1cccc(C(=O)OCC=O)c1 + [H][H]	loss of hydrogen from the alcohol	84	48	-8.3
N#Cc1cccc(C(=O)OCCO)c1 + O → N#Cc1cccc(C(=O)O)c1 + OCCO	hydrolysis of the C(=O)-O bond	16	8	-1.4
N#Cc1cccc(C(=O)OCCO)c1 + O → NC(=O)c1cccc(C(=O)OCCO)c1	addition of water to the C≡N bond	-78	-30	5.3
N#Cc1cccc(C(=O)OCCO)c1 + C → CCOC(=O)c1cccc(C#N)c1 + CO	exchange of groups with methane	22	10	-1.8
N#Cc1cccc(C(=O)OCCO)c1 + O[N+](=O)[O-] → N#Cc1ccc([N+](=O)[O-])c(C(=O)OCCO)c1 + O	nitration of the aromatic ring with nitric acid	-97	-89	15.6
N#Cc1cccc(C(=O)OCCO)c1 + ClCl → N#Cc1cccc(C(=O)OC(Cl)CO)c1 + Cl	chlorination of a saturated carbon	-124	-121	21.2
N#Cc1cccc(C(=O)OCCO)c1 + ClCl → N#Cc1ccc(Cl)c(C(=O)OCCO)c1 + Cl	chlorination of the aromatic ring	-97	-95	16.6
N#Cc1cccc(C(=O)OCF)c1 + C → Cc1cccc(C#N)c1 + O=COCF	exchange of groups with methane	37	24	-4.2
N#Cc1cccc(C(=O)OCF)c1 + ClCl → N#Cc1cccc(C(=O)OCF)c1Cl + Cl	chlorination of the aromatic ring	-92	-89	15.6
N#Cc1cccc(C(=O)OCF)c1 + C → C#N + Cc1cccc(C(=O)OCF)c1	exchange of groups with methane	31	26	-4.6
N#Cc1cccc(C(=O)OCF)c1 + O → N#Cc1cccc(C(=O)O)c1 + OCF	hydrolysis of the C(=O)-O bond	-2	-7	1.3
N#Cc1cccc(C(=O)OCF)c1 + O → NC(=O)c1cccc(C(=O)OCF)c1	addition of water to the C≡N bond	-79	-31	5.4
N#Cc1cccc(C(=O)OCF)c1 + ClCl → N#Cc1cccc(C(=O)OC(F)Cl)c1 + Cl	chlorination of a saturated carbon	-118	-115	20.1
N#Cc1cccc(C(=O)OCF)c1 + O[N+](=O)[O-] → N#Cc1cc(C(=O)OCF)ccc1[N+](=O)[O-] + O	nitration of the aromatic ring with nitric acid	-92	-85	14.9
N#Cc1cccc(C(=O)OCF)c1 + O[N+](=O)[O-] → N#Cc1ccc([N+](=O)[O-])c(C(=O)OCF)c1 + O	nitration of the aromatic ring with nitric acid	-87	-81	14.1
N#Cc1cccc(C(=O)OCS)c1 + O[N+](=O)[O-] → N#Cc1cccc(C(=O)OCS)c1[N+](=O)[O-] + O	nitration of the aromatic ring with nitric acid	-75	-69	12.1
N#Cc1cccc(C(=O)OCS)c1 + ClCl → N#Cc1ccc(Cl)c(C(=O)OCS)c1 + Cl	chlorination of the aromatic ring	-97	-94	16.5
N#Cc1cccc(C(=O)OCS)c1 + O → N#Cc1cccc(C(=O)O)c1 + OCS	hydrolysis of the C(=O)-O bond	14	6	-1.0
N#Cc1cccc(C(=O)OCS)c1 + O → NC(=O)c1cccc(C(=O)OCS)c1	addition of water to the C≡N bond	-78	-30	5.3
N#Cc1cccc(C(=O)OCS)c1 + ClCl → N#Cc1cc(C(=O)OCS)ccc1Cl + Cl	chlorination of the aromatic ring	-114	-111	19.4
N#Cc1cccc(C(=O)OCS)c1 + C → C#N + Cc1cccc(C(=O)OCS)c1	exchange of groups with methane	32	27	-4.8
N#Cc1cccc(C(=O)OCS)c1 + C → Cc1cccc(C#N)c1 + O=COCS	exchange of groups with methane	37	24	-4.3
N#Cc1cccc(C(=O)OCS)c1 + O[N+](=O)[O-] → N#Cc1cc(C(=O)OCS)ccc1[N+](=O)[O-] + O	nitration of the aromatic ring with nitric acid	-93	-86	15.1
N#Cc1cccc(C(=O)OC[N+](=O)[O-])c1 + O[N+](=O)[O-] → N#Cc1cccc(C(=O)OC[N+](=O)[O-])c1[N+](=O)[O-] + O	nitration of the aromatic ring with nitric acid	-74	-67	11.8
N#Cc1cccc(C(=O)OC[N+](=O)[O-])c1 + O → N#Cc1cccc(C(=O)O)c1 + O=[N+]([O-])CO	hydrolysis of the C(=O)-O bond	-3	-11	2.0
N#Cc1cccc(C(=O)OC[N+](=O)[O-])c1 + 3 [H][H] → N#Cc1cccc(C(=O)OCN)c1 + 2 O	reduction of the nitro group with hydrogen	-468	-457	80.0
N#Cc1cccc(C(=O)OC[N+](=O)[O-])c1 + C → C#N + Cc1cccc(C(=O)OC[N+](=O)[O-])c1	exchange of groups with methane	29	24	-4.2
N#Cc1cccc(C(=O)OC[N+](=O)[O-])c1 + ClCl → N#Cc1cccc(C(=O)OC[N+](=O)[O-])c1Cl + Cl	chlorination of the aromatic ring	-94	-91	16.0
N#Cc1cccc(C(=O)OC[N+](=O)[O-])c1 + O[N+](=O)[O-] → N#Cc1cc(C(=O)OC[N+](=O)[O-])ccc1[N+](=O)[O-] + O	nitration of the aromatic ring with nitric acid	-90	-84	14.6
N#Cc1cccc(C(=O)OC[N+](=O)[O-])c1 + O → NC(=O)c1cccc(C(=O)OC[N+](=O)[O-])c1	addition of water to the C≡N bond	-80	-32	5.6
N#Cc1cccc(C(=O)OC[N+](=O)[O-])c1 + ClCl → N#Cc1cc(Cl)cc(C(=O)OC[N+](=O)[O-])c1 + Cl	chlorination of the aromatic ring	-114	-111	19.5
N#Cc1cccc(C(=O)OCc2ccccc2)c1 + O → N#Cc1cccc(C(=O)O)c1 + OCc1ccccc1	hydrolysis of the C(=O)-O bond	20	9	-1.5
N#Cc1cccc(C(=O)OCc2ccccc2)c1 + C → COC(=O)c1cccc(C#N)c1 + Cc1ccccc1	exchange of groups with methane	18	1	-0.2
N#Cc1cccc(C(=O)OCc2ccccc2)c1 + ClCl → N#Cc1cccc(C(=O)OCc2ccccc2Cl)c1 + Cl	chlorination of the aromatic ring	-123	-119	20.9
N#Cc1cccc(C(=O)OCc2ccccc2)c1 + O → NC(=O)c1cccc(C(=O)OCc2ccccc2)c1	addition of water to the C≡N bond	-77	-29	5.1
N#Cc1cccc(C(=O)OCc2ccccc2)c1 + ClCl → N#Cc1cccc(C(=O)OC(Cl)c2ccccc2)c1 + Cl	chlorination of a saturated carbon	-120	-119	20.8
N#Cc1cccc(C(=O)OCc2ccccc2)c1 + C → C#N + Cc1cccc(C(=O)OCc2ccccc2)c1	exchange of groups with methane	34	29	-5.1
N#Cc1cccc(C(=O)OCc2ccccc2)c1 + O[N+](=O)[O-] → N#Cc1cc(C(=O)OCc2ccccc2)ccc1[N+](=O)[O-] + O	nitration of the aromatic ring with nitric acid	-94	-88	15.3
N#Cc1cccc(C(=O)OCc2ccccc2)c1 + O[N+](=O)[O-] → N#Cc1cccc(C(=O)OCc2cccc([N+](=O)[O-])c2)c1 + O	nitration of the aromatic ring with nitric acid	-125	-117	20.6
NC(=O)COC(=O)c1cccc(C(F)(F)F)c1 + C → CC(N)=O + COC(=O)c1cccc(C(F)(F)F)c1	exchange of groups with methane	11	-8	1.4
NC(=O)COC(=O)c1cccc(C(F)(F)F)c1 + ClCl → NC(=O)COC(=O)c1ccc(Cl)c(C(F)(F)F)c1 + Cl	chlorination of the aromatic ring	-109	-109	19.2
NC(=O)COC(=O)c1cccc(C(F)(F)F)c1 + ClCl → NC(=O)C(Cl)OC(=O)c1cccc(C(F)(F)F)c1 + Cl	chlorination of a saturated carbon	-110	-106	18.6
NC(=O)COC(=O)c1cccc(C(F)(F)F)c1 + O → N + O=C(O)COC(=O)c1cccc(C(F)(F)F)c1	hydrolysis of the C(=O)-N bond	8	8	-1.4
NC(=O)COC(=O)c1cccc(C(F)(F)F)c1 + O[N+](=O)[O-] → NC(=O)COC(=O)c1ccc([N+](=O)[O-])c(C(F)(F)F)c1 + O	nitration of the aromatic ring with nitric acid	-85	-80	14.1
NC(=O)COC(=O)c1cccc(C(F)(F)F)c1 + C → CCOC(=O)c1cccc(C(F)(F)F)c1 + NC=O	exchange of groups with methane	22	9	-1.5
NC(=O)COC(=O)c1cccc(C(F)(F)F)c1 + O → NC(=O)CO + O=C(O)c1cccc(C(F)(F)F)c1	hydrolysis of the C(=O)-O bond	5	-7	1.2
NC(=O)COC(=O)c1cccc(C(F)(F)F)c1 + O[N+](=O)[O-] → NC(=O)COC(=O)c1cc([N+](=O)[O-])cc(C(F)(F)F)c1 + O	nitration of the aromatic ring with nitric acid	-112	-106	18.6
NC(=O)COC(=O)c1cccc(C2CC2)c1 + ClCl → NC(=O)COC(=O)c1cc(C2CC2)ccc1Cl + Cl	chlorination of the aromatic ring	-105	-103	18.1
NC(=O)COC(=O)c1cccc(C2CC2)c1 + ClCl → NC(=O)COC(=O)c1cccc(C2CC2)c1Cl + Cl	chlorination of the aromatic ring	-103	-103	18.0
NC(=O)COC(=O)c1cccc(C2CC2)c1 + O[N+](=O)[O-] → NC(=O)COC(=O)c1cc(C2CC2)cc([N+](=O)[O-])c1 + O	nitration of the aromatic ring with nitric acid	-125	-122	21.4
NC(=O)COC(=O)c1cccc(C2CC2)c1 + ClCl → NC(=O)COC(=O)c1cccc(C2CC2Cl)c1 + Cl	chlorination of a saturated carbon	-113	-113	19.7
NC(=O)COC(=O)c1cccc(C2CC2)c1 + [H][H] → CC(C)c1cccc(C(=O)OCC(N)=O)c1	opening of the three-membered ring with hydrogen	-152	-119	20.9
NC(=O)COC(=O)c1cccc(C2CC2)c1 + O → NC(=O)CO + O=C(O)c1cccc(C2CC2)c1	hydrolysis of the C(=O)-O bond	6	-5	0.9
NC(=O)COC(=O)c1cccc(C2CC2)c1 + O → N + O=C(O)COC(=O)c1cccc(C2CC2)c1	hydrolysis of the C(=O)-N bond	10	9	-1.6
NC(=O)COC(=O)c1cccc(C2CC2)c1 + C → CCOC(=O)c1cccc(C2CC2)c1 + NC=O	exchange of groups with methane	26	13	-2.4
NC(=O)COC(=O)c1cccc(C=O)c1 + O → N + O=Cc1cccc(C(=O)OCC(=O)O)c1	hydrolysis of the C(=O)-N bond	9	13	-2.2
NC(=O)COC(=O)c1cccc(C=O)c1 + ClCl → NC(=O)C(Cl)OC(=O)c1cccc(C=O)c1 + Cl	chlorination of a saturated carbon	-109	-104	18.3
NC(=O)COC(=O)c1cccc(C=O)c1 + ClCl → NC(=O)COC(=O)c1cccc(C=O)c1Cl + Cl	chlorination of the aromatic ring	-94	-91	15.9
NC(=O)COC(=O)c1cccc(C=O)c1 + NO → NC(=O)COC(=O)c1cccc(C=NO)c1 + O	oxime formation	-53	-44	7.6
NC(=O)COC(=O)c1cccc(C=O)c1 + C → Cc1cccc(C=O)c1 + NC(=O)COC=O	exchange of groups with methane	40	26	-4.5
NC(=O)COC(=O)c1cccc(C=O)c1 + O → NC(=O)CO + O=Cc1cccc(C(=O)O)c1	hydrolysis of the C(=O)-O bond	7	-1	0.1
NC(=O)COC(=O)c1cccc(C=O)c1 + O → NC(=O)COC(=O)c1cccc(C(O)O)c1	hydration of the carbonyl group	-17	31	-5.4
NC(=O)COC(=O)c1cccc(C=O)c1 + CO → COC(O)c1cccc(C(=O)OCC(N)=O)c1	addition of methanol to the carbonyl group	-35	20	-3.6
NC(=O)COC(=O)c1cccc(CO)c1 + C → CC(N)=O + COC(=O)c1cccc(CO)c1	exchange of groups with methane	14	-1	0.1
NC(=O)COC(=O)c1cccc(CO)c1 + ClCl → NC(=O)COC(=O)c1cc(Cl)cc(CO)c1 + Cl	chlorination of the aromatic ring	-119	-117	20.5
NC(=O)COC(=O)c1cccc(CO)c1 + O[N+](=O)[O-] → NC(=O)COC(=O)c1ccc([N+](=O)[O-])c(CO)c1 + O	nitration of the aromatic ring with nitric acid	-114	-105	18.4
NC(=O)COC(=O)c1cccc(CO)c1 + ClCl → NC(=O)COC(=O)c1cc(CO)ccc1Cl + Cl	chlorination of the aromatic ring	-107	-102	18.0
NC(=O)COC(=O)c1cccc(CO)c1 + O → N + O=C(O)COC(=O)c1cccc(CO)c1	hydrolysis of the C(=O)-N bond	10	13	-2.3
NC(=O)COC(=O)c1cccc(CO)c1 + ClCl → NC(=O)COC(=O)c1cccc(C(O)Cl)c1 + Cl	chlorination of a saturated carbon	-137	-132	23.2
NC(=O)COC(=O)c1cccc(CO)c1 + O[N+](=O)[O-] → NC(=O)COC(=O)c1cc(CO)cc([N+](=O)[O-])c1 + O	nitration of the aromatic ring with nitric acid	-121	-115	20.1
NC(=O)COC(=O)c1cccc(CO)c1 → NC(=O)COC(=O)c1cccc(C=O)c1 + [H][H]	loss of hydrogen from the alcohol	60	25	-4.4
NC(=O)COC(=O)c1cccc(Cl)c1 + O[N+](=O)[O-] → NC(=O)COC(=O)c1ccc([N+](=O)[O-])c(Cl)c1 + O	nitration of the aromatic ring with nitric acid	-91	-85	14.9
NC(=O)COC(=O)c1cccc(Cl)c1 + ClCl → NC(=O)COC(=O)c1ccc(Cl)c(Cl)c1 + Cl	chlorination of the aromatic ring	-113	-114	20.0
NC(=O)COC(=O)c1cccc(Cl)c1 + O → NC(=O)CO + O=C(O)c1cccc(Cl)c1	hydrolysis of the C(=O)-O bond	5	-6	1.0
NC(=O)COC(=O)c1cccc(Cl)c1 + O → N + O=C(O)COC(=O)c1cccc(Cl)c1	hydrolysis of the C(=O)-N bond	8	8	-1.3
NC(=O)COC(=O)c1cccc(Cl)c1 + ClCl → NC(=O)C(Cl)OC(=O)c1cccc(Cl)c1 + Cl	chlorination of a saturated carbon	-110	-109	19.1
NC(=O)COC(=O)c1cccc(Cl)c1 + ClCl → NC(=O)COC(=O)c1cccc(Cl)c1Cl + Cl	chlorination of the aromatic ring	-97	-97	17.0
NC(=O)COC(=O)c1cccc(Cl)c1 + C → Cc1cccc(Cl)c1 + NC(=O)COC=O	exchange of groups with methane	37	20	-3.5
NC(=O)COC(=O)c1cccc(Cl)c1 + O[N+](=O)[O-] → NC(=O)COC(=O)c1cc(Cl)ccc1[N+](=O)[O-] + O	nitration of the aromatic ring with nitric acid	-101	-95	16.6
NC(=O)COC(=O)c1cccc(F)c1 + C → CCOC(=O)c1cccc(F)c1 + NC=O	exchange of groups with methane	24	10	-1.8
NC(=O)COC(=O)c1cccc(F)c1 + O → NC(=O)CO + O=C(O)c1cccc(F)c1	hydrolysis of the C(=O)-O bond	6	-5	1.0
NC(=O)COC(=O)c1cccc(F)c1 + ClCl → NC(=O)COC(=O)c1cc(F)cc(Cl)c1 + Cl	chlorination of the aromatic ring	-116	-114	20.0
NC(=O)COC(=O)c1cccc(F)c1 + C → Cc1cccc(F)c1 + NC(=O)COC=O	exchange of groups with methane	38	21	-3.6
NC(=O)COC(=O)c1cccc(F)c1 + ClCl → NC(=O)C(Cl)OC(=O)c1cccc(F)c1 + Cl	chlorination of a saturated carbon	-110	-109	19.1
NC(=O)COC(=O)c1cccc(F)c1 + O[N+](=O)[O-] → NC(=O)COC(=O)c1cccc(F)c1[N+](=O)[O-] + O	nitration of the aromatic ring with nitric acid	-88	-83	14.5
NC(=O)COC(=O)c1cccc(F)c1 + ClCl → NC(=O)COC(=O)c1cccc(F)c1Cl + Cl	chlorination of the aromatic ring	-96	-96	16.8
NC(=O)COC(=O)c1cccc(F)c1 + O[N+](=O)[O-] → NC(=O)COC(=O)c1cc(F)ccc1[N+](=O)[O-] + O	nitration of the aromatic ring with nitric acid	-102	-95	16.6